## Bond lengths and angles (computed, isolated molecules, atoms numbered as in the SMILES, hydrogens last)

### O=C(O)Cc1ccnc([C@H]2CO2)n1

bond: length (Å)
O1=C2: 1.200
C2-O3: 1.333
C2-C4: 1.529
C4-C5: 1.499
C5:C6: 1.390
C6:C7: 1.385
C7:N8: 1.336
N8:C9: 1.331
C9-C10: 1.485
C10-C11: 1.467
C11-O12: 1.422
C9:N13: 1.334
N13:C5: 1.336
O12-C10: 1.425
O3-H14: 0.979
C4-H15: 1.093
C4-H16: 1.085
C6-H17: 1.079
C7-H18: 1.082
C10-H19: 1.081
C11-H20: 1.082
C11-H21: 1.082

angle: value (degrees)
O1-C2-O3: 122.1
O1-C2-C4: 121.1
O3-C2-C4: 116.7
C2-C4-C5: 115.7
C4-C5-C6: 122.8
C4-C5-N13: 116.6
C6-C5-N13: 120.7
C5-C6-C7: 117.0
C6-C7-N8: 122.8
C7-N8-C9: 115.8
N8-C9-C10: 116.7
N8-C9-N13: 126.1
C10-C9-N13: 117.1
C9-C10-C11: 120.1

### O=C(O)Cc1nccc(-c2ccccc2)n1

bond: length (Å)
O1=C2: 1.200
C2-O3: 1.335
C2-C4: 1.526
C4-C5: 1.503
C5:N6: 1.337
N6:C7: 1.335
C7:C8: 1.380
C8:C9: 1.397
C9-C10: 1.477
C10:C11: 1.397
C11:C12: 1.389
C12:C13: 1.391
C13:C14: 1.391
C14:C15: 1.388
C9:N16: 1.340
N16:C5: 1.331
C15:C10: 1.397
O3-H17: 0.980
C4-H18: 1.084
C4-H19: 1.094
C7-H20: 1.082
C8-H21: 1.078
C11-H22: 1.081
C12-H23: 1.081
C13-H24: 1.081
C14-H25: 1.081
C15-H26: 1.080

angle: value (degrees)
O1-C2-O3: 121.9
O1-C2-C4: 121.2
O3-C2-C4: 116.8
C2-C4-C5: 117.4
C4-C5-N6: 117.4
C4-C5-N16: 116.8
N6-C5-N16: 125.8
C5-N6-C7: 116.5
N6-C7-C8: 122.2
C7-C8-C9: 117.4
C8-C9-C10: 122.5
C8-C9-N16: 120.5
C10-C9-N16: 117.0
C9-C10-C11: 121.2

### O=C(O)Cc1nccc(Oc2ccccc2)n1

bond: length (Å)
O1=C2: 1.200
C2-O3: 1.337
C2-C4: 1.526
C4-C5: 1.501
C5:N6: 1.323
N6:C7: 1.345
C7:C8: 1.376
C8:C9: 1.396
C9-O10: 1.341
O10-C11: 1.399
C11:C12: 1.385
C12:C13: 1.390
C13:C14: 1.391
C14:C15: 1.390
C15:C16: 1.391
C9:N17: 1.319
N17:C5: 1.346
C16:C11: 1.383
O3-H18: 0.978
C4-H19: 1.084
C4-H20: 1.094
C7-H21: 1.082
C8-H22: 1.078
C12-H23: 1.080
C13-H24: 1.080
C14-H25: 1.080
C15-H26: 1.080
C16-H27: 1.080

angle: value (degrees)
O1-C2-O3: 121.7
O1-C2-C4: 121.4
O3-C2-C4: 116.9
C2-C4-C5: 117.2
C4-C5-N6: 117.8
C4-C5-N17: 116.4
N6-C5-N17: 125.8
C5-N6-C7: 115.7
N6-C7-C8: 123.4
C7-C8-C9: 115.7
C8-C9-O10: 117.9
C8-C9-N17: 122.1
O10-C9-N17: 120.0
C9-O10-C11: 117.4

### O=C(O)c1ccnc(C2CC2)n1

bond: length (Å)
O1=C2: 1.199
C2-O3: 1.333
C2-C4: 1.507
C4:C5: 1.381
C5:C6: 1.389
C6:N7: 1.331
N7:C8: 1.339
C8-C9: 1.471
C9-C10: 1.512
C10-C11: 1.489
C8:N12: 1.338
N12:C4: 1.334
C11-C9: 1.512
O3-H13: 0.974
C5-H14: 1.078
C6-H15: 1.082
C9-H16: 1.078
C10-H17: 1.079
C10-H18: 1.079
C11-H19: 1.079
C11-H20: 1.079

angle: value (degrees)
O1-C2-O3: 123.6
O1-C2-C4: 122.7
O3-C2-C4: 113.7
C2-C4-C5: 121.2
C2-C4-N12: 115.9
C5-C4-N12: 122.9
C4-C5-C6: 115.5
C5-C6-N7: 122.7
C6-N7-C8: 117.1
N7-C8-C9: 118.1
N7-C8-N12: 124.7
C9-C8-N12: 117.2
C8-C9-C10: 118.9
C8-C9-C11: 118.6

### O=C(O)c1ccnc(CCO)n1

bond: length (Å)
O1=C2: 1.199
C2-O3: 1.332
C2-C4: 1.508
C4:C5: 1.384
C5:C6: 1.385
C6:N7: 1.336
N7:C8: 1.337
C8-C9: 1.501
C9-C10: 1.520
C10-O11: 1.412
C8:N12: 1.339
N12:C4: 1.331
O3-H13: 0.973
C5-H14: 1.078
C6-H15: 1.082
C9-H16: 1.093
C9-H17: 1.091
C10-H18: 1.088
C10-H19: 1.095
O11-H20: 0.963

angle: value (degrees)
O1-C2-O3: 123.7
O1-C2-C4: 122.5
O3-C2-C4: 113.8
C2-C4-C5: 121.0
C2-C4-N12: 116.1
C5-C4-N12: 122.9
C4-C5-C6: 115.6
C5-C6-N7: 122.5
C6-N7-C8: 117.4
N7-C8-C9: 118.6
N7-C8-N12: 124.4
C9-C8-N12: 117.1
C8-C9-C10: 114.1
C9-C10-O11: 112.6

### O=C(O)c1nccc(-c2ccc([N+](=O)[O-])cc2)n1

bond: length (Å)
O1=C2: 1.195
C2-O3: 1.337
C2-C4: 1.518
C4:N5: 1.334
N5:C6: 1.335
C6:C7: 1.383
C7:C8: 1.397
C8-C9: 1.479
C9:C10: 1.398
C10:C11: 1.386
C11:C12: 1.386
C12-N13: 1.470
N13=O14: 1.222
N13-O15: 1.221
C12:C16: 1.386
C16:C17: 1.387
C8:N18: 1.338
N18:C4: 1.324
C17:C9: 1.397
O3-H19: 0.971
C6-H20: 1.081
C7-H21: 1.078
C10-H22: 1.080
C11-H23: 1.078
C16-H24: 1.078
C17-H25: 1.080

angle: value (degrees)
O1-C2-O3: 123.4
O1-C2-C4: 123.4
O3-C2-C4: 113.2
C2-C4-N5: 115.6
C2-C4-N18: 117.2
N5-C4-N18: 127.2
C4-N5-C6: 115.8
N5-C6-C7: 122.0
C6-C7-C8: 117.5
C7-C8-C9: 122.9
C7-C8-N18: 120.6
C9-C8-N18: 116.5
C8-C9-C10: 119.1
C8-C9-C17: 121.3